Heats of reaction, calculated (gas phase, 298.15 K, machine-learned potential, ±0.9 kcal/mol):

{"reaction": "CP(C)C1CCCCC(C#CC2CCc3ncncc3C2)C1 + [H][H] → CP(C)C1CCCCC(C=CC2CCc3ncncc3C2)C1", "type": "hydrogenation of the C#C bond to C=C", "heat_of_reaction_kcal_per_mol": -38.1, "gibbs_energy_of_reaction_kcal_per_mol": -28.9, "log10_k": 21.2}
{"reaction": "CP(C)C1CCCCC(C#CC2CCc3ncncc3C2)C1 + ClCl → CP(C)C1(Cl)CCCCC(C#CC2CCc3ncncc3C2)C1 + Cl", "type": "chlorination of a saturated carbon", "heat_of_reaction_kcal_per_mol": -32.5, "gibbs_energy_of_reaction_kcal_per_mol": -31.4, "log10_k": 23.0}
{"reaction": "CP(C)C1CCCCC(C#CC2CCc3ncncc3C2)C1 + C → C#CC1CCCCC(P(C)C)C1 + CC1CCc2ncncc2C1", "type": "exchange of groups with methane", "heat_of_reaction_kcal_per_mol": 6.2, "gibbs_energy_of_reaction_kcal_per_mol": 3.1, "log10_k": -2.2}
{"reaction": "CP(C)C1CCCCC(C#CC2CCc3ncncc3C2)C1 + ClCl → CP(C)C1CCCCC(C#CC2CCc3nc(Cl)ncc3C2)C1 + Cl", "type": "chlorination of the aromatic ring", "heat_of_reaction_kcal_per_mol": -29.7, "gibbs_energy_of_reaction_kcal_per_mol": -28.7, "log10_k": 21.1}
{"reaction": "CP(C)C1CCCCO1 + ClCl → CP(C)C1(Cl)CCCCO1 + Cl", "type": "chlorination of a saturated carbon", "heat_of_reaction_kcal_per_mol": -34.3, "gibbs_energy_of_reaction_kcal_per_mol": -33.3, "log10_k": 24.4}
{"reaction": "CP(C)C1CCCCO1 + ClCl → CP(CCl)C1CCCCO1 + Cl", "type": "chlorination of a saturated carbon", "heat_of_reaction_kcal_per_mol": -25.8, "gibbs_energy_of_reaction_kcal_per_mol": -25.5, "log10_k": 18.7}
{"reaction": "CP(C)C1CCCN1 + ClCl → CP(C)C1NCCC1Cl + Cl", "type": "chlorination of a saturated carbon", "heat_of_reaction_kcal_per_mol": -31.1, "gibbs_energy_of_reaction_kcal_per_mol": -30.6, "log10_k": 22.4}
{"reaction": "CP(C)C1CCCN1 + ClCl → CP(C)C1(Cl)CCCN1 + Cl", "type": "chlorination of a saturated carbon", "heat_of_reaction_kcal_per_mol": -37.2, "gibbs_energy_of_reaction_kcal_per_mol": -36.6, "log10_k": 26.8}